Acidities, computed (gas phase, 298.15 K, ±0.5 kcal/mol)

OB(O)Cc1cnsc1:

ion formed: atom | deprotonation enthalpy (kcal/mol)
[O-]B(O)Cc1cnsc1: O | 348.9

OB(O)Cc1ncns1:

[O-]B(O)Cc1ncns1: O | 341.7

OB(O)Cn1ncc(F)c1Br:

[O-]B(O)Cn1ncc(F)c1Br: O | 350.0